Computed bonds broken and formed (isolated molecules, 298.15 K, bond dissociation enthalpies in kcal/mol, ±0.5 kcal/mol):

[N-]=[N+]=Cc1ccc(O)cc1 + hydrogen chloride, Cl -> Oc1ccc(Cl)cc1 + diazomethane, C=[N+]=[N-]
Broken: C-C in [N-]=[N+]=Cc1ccc(O)cc1 104.2, Cl-H in hydrogen chloride, Cl 103.0
Formed: C-Cl in Oc1ccc(Cl)cc1 97.4, C-H in diazomethane, C=[N+]=[N-] 98.3
ΔH = 207.2 - 195.7 = 11.5 kcal/mol